Calculated conformers (isolated molecules, atoms numbered as in the SMILES, hydrogens last, machine-learned potential, ±0.1 kcal/mol):

**N#Cc1ccc([C@@H](F)CCC(=O)O)cc1**

conformer: shape | energy above the lowest (kcal/mol)
1: C5-C6-C7-F8 -20°; C6-C7-C9-C10 177°; C7-C9-C10-C11 -71°; C9-C10-C11-O12 -5°; C10-C11-O13-H23 179° | 0.00
2: C5-C6-C7-F8 -41°; C6-C7-C9-C10 52°; C7-C9-C10-C11 63°; C9-C10-C11-O12 -8°; C10-C11-O13-H23 179° | 0.95
3: C5-C6-C7-F8 161°; C6-C7-C9-C10 -56°; C7-C9-C10-C11 86°; C9-C10-C11-O12 24°; C10-C11-O13-H23 -178° | 1.01
4: C5-C6-C7-F8 144°; C6-C7-C9-C10 64°; C7-C9-C10-C11 65°; C9-C10-C11-O12 -84°; C10-C11-O13-H23 -178° | 1.45
5: C5-C6-C7-F8 163°; C6-C7-C9-C10 180°; C7-C9-C10-C11 -179°; C9-C10-C11-O12 4°; C10-C11-O13-H23 -180° | 1.48

**CC(=O)c1ccc2ccc(O)nc2c1**

1: C1-C2-C4-C5 -179°; C9-C10-O11-H22 -180° | 0.00
2: C1-C2-C4-C5 0°; C9-C10-O11-H22 180° | 1.05
3: C1-C2-C4-C5 180°; C9-C10-O11-H22 0° | 5.31
4: C1-C2-C4-C5 0°; C9-C10-O11-H22 1° | 6.78

**C=CC[C@@H](c1ccccc1)c1ccco1**

1: C1-C2-C3-C4 -118°; C2-C3-C4-C5 176°; C3-C4-C5-C6 67°; C3-C4-C11-C12 131° | 0.00
2: C1-C2-C3-C4 117°; C2-C3-C4-C5 60°; C3-C4-C5-C6 68°; C3-C4-C11-C12 129° | 0.15
3: C1-C2-C3-C4 121°; C2-C3-C4-C5 -73°; C3-C4-C5-C6 -111°; C3-C4-C11-C12 -133° | 0.51
4: C1-C2-C3-C4 -3°; C2-C3-C4-C5 170°; C3-C4-C5-C6 72°; C3-C4-C11-C12 140° | 1.02
5: C1-C2-C3-C4 121°; C2-C3-C4-C5 -55°; C3-C4-C5-C6 92°; C3-C4-C11-C12 1° | 1.10